Calculated isomers (gas phase, 298.15 K)

C8H8NP (±0.5 kcal/mol)

| isomer | ΔH relative to the lowest isomer listed (kcal/mol) |
| --- | --- |
| C#CC[P@H]c1ccncc1 | 42.0 |
| N#CC[P@H]c1ccccc1 | 1.5 |
| N#Cc1ccc(CP)cc1 | 1.3 |
| C[P@H]c1ccc(C#N)cc1 | 0.0 |

C14H13ClO (±0.3 kcal/mol)

| isomer | ΔH relative to the lowest isomer listed (kcal/mol) |
| --- | --- |
| CC#C[C@H]1CC[C@H](c2ccc(Cl)cc2)C1=O | 0.6 |
| CC#C[C@H]1CC[C@@H](c2ccc(Cl)cc2)C1=O | 0.0 |

C6H14BFN2O3 (±0.2 kcal/mol)

| isomer | ΔH relative to the lowest isomer listed (kcal/mol) |
| --- | --- |
| CO[C@H]1[C@H](F)CCN1CNB(O)O | 1.7 |
| CO[C@H]1[C@@H](F)CCN1CNB(O)O | 0.0 |

C3H10O3Si (±0.17 kcal/mol)

| isomer | ΔH relative to the lowest isomer listed (kcal/mol) |
| --- | --- |
| OC[C@H](O)[C@@H](O)[SiH3] | 0.2 |
| OC[C@H](O)[C@H](O)[SiH3] | 0.0 |

C8H11NO4 (±0.2 kcal/mol)

| isomer | ΔH relative to the lowest isomer listed (kcal/mol) |
| --- | --- |
| CC(=O)[C@H]1CCC(=O)[C@@H]([N+](=O)[O-])C1 | 0.9 |
| CC(=O)[C@H]1CCC(=O)[C@H]([N+](=O)[O-])C1 | 0.0 |

C8H12O4 (±0.5 kcal/mol)

| isomer | ΔH relative to the lowest isomer listed (kcal/mol) |
| --- | --- |
| CC(=O)CCOC(=O)C[C@H]1CO1 | 33.7 |
| CC(=O)CCC(=O)OC[C@H]1CO1 | 32.1 |
| COC(=O)COC(=O)CC1CC1 | 23.0 |
| C=CCCOC(=O)COC(C)=O | 13.9 |
| C=C(C)COC(=O)CCC(=O)O | 0.0 |

C4H7F2NO (±0.4 kcal/mol)

| isomer | ΔH relative to the lowest isomer listed (kcal/mol) |
| --- | --- |
| O=N[C@H](CF)CCF | 33.5 |
| OC[C@H]1N[C@@H]1C(F)F | 0.3 |
| OC[C@H]1C[N@]1C(F)F | 0.0 |

C11H11N (±0.2 kcal/mol)

| isomer | ΔH relative to the lowest isomer listed (kcal/mol) |
| --- | --- |
| C=C/C=C\C=N/c1ccccc1 | 4.7 |
| C=C/C=C/C=N\c1ccccc1 | 2.5 |
| C=C/C=C\C=N\c1ccccc1 | 2.0 |
| C=C/C=C/C=N/c1ccccc1 | 0.0 |